Geometry and vibrations of FC(F)[C@@H]1CCCSC1, C6H10F2S (computed, isolated molecules, Å, at the energy minimum):

19
C6H10F2S
S -1.5465 -1.1428 -1.2742
H 1.2835 1.1184 -2.1387
C 0.7823 0.3185 -1.5894
H -1.1923 1.1413 -1.8974
C 0.8648 0.6116 -0.0951
H 1.3075 -0.6121 -1.8133
C 0.1985 -0.4672 0.7579
C -1.2832 -0.6215 0.4329
H 1.9124 0.7098 0.1985
C 0.4014 -0.1558 2.2217
F -0.2295 1.0034 2.5621
H 1.4518 -0.0508 2.4944
H -1.8093 0.3173 0.6104
H -0.6943 -0.0025 -3.1432
F -0.1344 -1.1347 2.9999
H 0.3851 1.5713 0.1147
H 0.6954 -1.4244 0.5768
H -1.7388 -1.3876 1.0573
C -0.6546 0.2076 -2.0755

Frequencies (harmonic, cm-1): 80, 111, 171, 200, 251, 302, 352, 359, 451, 483, 553, 667, 694, 800, 839, 845, 878, 911, 962, 992, 1059, 1093, 1098, 1115, 1144, 1173, 1220, 1249, 1269, 1302, 1318, 1332, 1375, 1387, 1392, 1413, 1422, 1471, 1476, 1487, 1502, 3027, 3034, 3038, 3044, 3057, 3072, 3085, 3088, 3109, 3124
Zero-point energy: 98.5 kcal/mol
Entropy at 298.15 K (vibrations below 60 cm^-1 counted as 60): 385.8 J/(mol K)
Rotational constants (GHz): 2.436, 0.889, 0.743